# Electron affinities of radicals (calculated, gas phase, 298.15 K, ±1.8 kJ/mol)

radical	anion	electron affinity (kJ/mol)
[CH2]S(=O)C(O)Cl	[CH2-]S(=O)C(O)Cl	246.3
CS(=O)[C](O)Cl	CS(=O)[C-](O)Cl	181.5